Reaction enthalpies from bond strengths, computed (isolated molecules, 298.15 K, bond dissociation enthalpies in kcal/mol, from a machine-learned potential, ±0.6 kcal/mol)

COC(=O)CNC(=O)OCC(F)(F)F + hydrogen peroxide, OO → O=C(O)OCC(F)(F)F + COC(=O)CNO; broken C-N in COC(=O)CNC(=O)OCC(F)(F)F 103.7, O-O in hydrogen peroxide, OO 50.1; formed C-O in O=C(O)OCC(F)(F)F 112.5, N-O in COC(=O)CNO 62.7; ΔH 153.8 - 175.2 = -21.4 kcal/mol